Calculated torsional profiles (isolated molecules, the rest relaxed at each angle, atoms numbered as in the SMILES, hydrogens last, from a machine-learned potential, ±0.1 kcal/mol)

C=CC[C@@H]1COC(=O)C1:

C2-C3-C4-C5 angle (degrees)  energy (kcal/mol)
0                            4.7
15                           4.0
30                           2.6
45                           1.5
60                           1.0
75                           1.4
90                           2.6
105                          4.1
120                          4.8
135                          4.1
150                          2.4
165                          0.9
180                          0.4
195                          0.9
210                          2.0
225                          3.2
240                          3.7
255                          3.0
270                          1.6
285                          0.4
300                          0.0
315                          0.8
330                          2.4
345                          4.1

C#C[C@@](C)(O)C#N:

C2-C3-O5-H12 angle (degrees)  energy (kcal/mol)
0                             1.4
15                            0.9
30                            0.4
45                            0.0
60                            0.0
75                            0.5
90                            1.2
105                           2.0
120                           2.5
135                           2.5
150                           2.3
165                           1.9
180                           1.8
195                           2.0
210                           2.4
225                           2.9
240                           3.1
255                           3.0
270                           2.6
285                           2.2
300                           1.9
315                           1.8
330                           1.8
345                           1.7

CC(=O)/C=C/C(C)C:

C4-C5-C6-C7 angle (degrees)  energy (kcal/mol)
0                            0.1
15                           0.4
30                           1.1
45                           1.9
60                           2.1
75                           1.6
90                           0.8
105                          0.2
120                          0.0
135                          0.3
150                          0.9
165                          1.7
180                          2.2
195                          1.7
210                          0.9
225                          0.3
240                          0.0
255                          0.2
270                          0.8
285                          1.6
300                          2.1
315                          1.9
330                          1.1
345                          0.4

C1=CC([C@@H]2CO2)C=CN1:

C2-C3-C4-C5 angle (degrees)  energy (kcal/mol)
0                            1.5
15                           0.5
30                           0.2
45                           0.6
60                           1.9
75                           3.4
90                           4.1
105                          3.4
120                          2.2
135                          1.4
150                          1.4
165                          2.2
180                          3.3
195                          4.3
210                          4.3
225                          3.0
240                          1.4
255                          0.3
270                          0.0
285                          0.5
300                          1.6
315                          2.9
330                          3.4
345                          2.7